**Enthalpies of isomers (computed, gas phase, 298.15 K)**

**C7H10O2 (±0.19 kcal/mol)**

isomer,ΔH relative to the lowest isomer listed (kcal/mol)
O=C(/C=C\O)CC1CC1,0.0
O=C(/C=C/O)CC1CC1,8.4

**C7H14N2S (±0.2 kcal/mol)**

isomer,ΔH relative to the lowest isomer listed (kcal/mol)
C1NC[C@@H]2CSCC[C@H]2N1,0.0
C1NC[C@@H]2CSCC[C@@H]2N1,1.1

**C14H24N2O2SSi (±0.9 kcal/mol)**

isomer,ΔH relative to the lowest isomer listed (kcal/mol)
CN(C[Si](C)(C)c1cccnc1)S(=O)(=O)C1CCCC1,0.0
C#C[C@@H]1C[C@@]2(NO)CCCS[C@@]2([Si](C)(C)C)[C@H]1/C=N/O,93.2